Bonds broken and formed, calculated (gas phase, 298.15 K, bond dissociation enthalpies in kJ/mol, ±2 kJ/mol)

[N-]=[N+]=NC(=O)C=CCO + hydrogen bromide, Br -> [N-]=[N+]=NC(=O)C=CCBr + water, O: ΔH -30.9 kJ/mol
  broken: C-O in [N-]=[N+]=NC(=O)C=CCO 320.5, Br-H in hydrogen bromide, Br 364.7
  formed: C-Br in [N-]=[N+]=NC(=O)C=CCBr 219.7, O-H in water, O 496.4

CC(=O)C(=O)C1CC1 + chlorine, ClCl -> hydrogen chloride, Cl + O=C(CCl)C(=O)C1CC1: ΔH -99.1 kJ/mol
  broken: H-C in CC(=O)C(=O)C1CC1 398.1, Cl-Cl in chlorine, ClCl 242.0
  formed: H-Cl in hydrogen chloride, Cl 431.1, C-Cl in O=C(CCl)C(=O)C1CC1 308.1

CCC(CC(C)C)=NO + hydrogen fluoride, F -> fluoromethane, CF + CC(CC(C)C)=NO: ΔH 55.5 kJ/mol
  broken: C-C in CCC(CC(C)C)=NO 321.0, F-H in hydrogen fluoride, F 570.3
  formed: C-F in fluoromethane, CF 461.5, C-H in CC(CC(C)C)=NO 374.3

CSCNCC(=O)O + bromine, BrBr -> O=C(O)Br + CSCNCBr: ΔH -19.2 kJ/mol
  broken: C-C in CSCNCC(=O)O 363.4, Br-Br in bromine, BrBr 192.5
  formed: C-Br in O=C(O)Br 287.7, C-Br in CSCNCBr 287.4